## Calculated vibrations (isolated molecules, harmonic)

### CSC[C@@]1(C(C)(C)CS(N)(=O)=O)OCCCN1/C=N\OC(F)F, C12H23F2N3O4S2

Vibrational wavenumbers, cm⁻¹: 14, 31, 36, 40, 50, 67, 72, 85, 96, 112, 116, 137, 156, 179, 190, 197, 205, 210, 226, 228, 258, 267, 272, 288, 301, 334, 347, 356, 372, 405, 409, 425, 450, 477, 482, 491, 515, 527, 556, 585, 622, 651, 657, 671, 676, 738, 754, 784, 822, 832, 842, 851, 881, 907, 915, 921, 929, 951, 961, 972, 985, 989, 1010, 1033, 1048, 1066, 1088, 1100, 1109, 1113, 1138, 1153, 1168, 1189, 1191, 1204, 1218, 1232, 1264, 1269, 1290, 1295, 1305, 1317, 1329, 1361, 1364, 1383, 1393, 1396, 1401, 1406, 1410, 1413, 1420, 1431, 1447, 1473, 1476, 1490, 1496, 1497, 1508, 1512, 1522, 1527, 1535, 1596, 1711, 3040, 3051, 3053, 3056, 3061, 3066, 3071, 3085, 3103, 3112, 3125, 3125, 3127, 3131, 3141, 3145, 3148, 3148, 3149, 3189, 3202, 3528, 3639
Zero-point energy: 234.0 kcal/mol
Entropy at 298.15 K (vibrations below 60 cm^-1 counted as 60): 710.8 J/(mol K)
Rotational constants (GHz): 0.265, 0.144, 0.114

### C=C(C)CC(=O)O/N=C/[Si](C)(C)C, C9H17NO2Si

Vibrational wavenumbers, cm⁻¹: 10, 22, 38, 47, 71, 83, 136, 142, 158, 165, 170, 174, 186, 194, 211, 215, 285, 335, 367, 384, 418, 464, 474, 618, 630, 682, 697, 707, 709, 729, 764, 783, 794, 861, 863, 868, 880, 894, 917, 953, 955, 977, 999, 1046, 1076, 1137, 1248, 1291, 1293, 1299, 1307, 1321, 1328, 1420, 1453, 1454, 1457, 1460, 1466, 1470, 1476, 1477, 1488, 1503, 1622, 1706, 1828, 3030, 3030, 3036, 3036, 3059, 3066, 3101, 3111, 3113, 3118, 3118, 3120, 3129, 3134, 3137, 3146, 3236
Zero-point energy: 153.5 kcal/mol
Entropy at 298.15 K (vibrations below 60 cm^-1 counted as 60): 570.0 J/(mol K)
Rotational constants (GHz): 1.492, 0.253, 0.245

### C=C(C)CC(=O)O/N=C\[Si](C)(C)C, C9H17NO2Si

Vibrational wavenumbers, cm⁻¹: 26, 34, 47, 69, 74, 98, 130, 151, 151, 165, 170, 179, 195, 206, 212, 222, 259, 369, 376, 412, 453, 490, 536, 606, 635, 680, 685, 696, 709, 713, 753, 776, 784, 851, 866, 867, 872, 905, 909, 918, 948, 975, 1003, 1050, 1069, 1160, 1246, 1286, 1288, 1294, 1299, 1309, 1334, 1420, 1450, 1455, 1460, 1461, 1466, 1468, 1471, 1478, 1491, 1500, 1630, 1709, 1837, 3026, 3028, 3030, 3032, 3059, 3087, 3110, 3110, 3112, 3112, 3114, 3116, 3130, 3132, 3134, 3142, 3231
Zero-point energy: 153.7 kcal/mol
Entropy at 298.15 K (vibrations below 60 cm^-1 counted as 60): 561.7 J/(mol K)
Rotational constants (GHz): 1.000, 0.466, 0.384

### C[Si](C)(C)[C@@H](C=O)CN, C6H15NOSi

Vibrational wavenumbers, cm⁻¹: 27, 74, 110, 122, 147, 159, 168, 178, 192, 214, 220, 239, 288, 293, 318, 382, 606, 647, 680, 702, 706, 736, 763, 774, 860, 864, 866, 876, 900, 968, 994, 1063, 1136, 1144, 1198, 1291, 1293, 1300, 1310, 1373, 1415, 1435, 1457, 1460, 1461, 1469, 1472, 1478, 1506, 1659, 1748, 2921, 3006, 3024, 3027, 3028, 3029, 3078, 3109, 3110, 3111, 3113, 3116, 3117, 3501, 3585
Zero-point energy: 128.1 kcal/mol
Entropy at 298.15 K (vibrations below 60 cm^-1 counted as 60): 472.2 J/(mol K)
Rotational constants (GHz): 1.790, 0.947, 0.798